## Calculated torsional energies (gas phase, the rest relaxed at each angle, atoms numbered as in the SMILES, hydrogens last, ±0.4 kJ/mol)

### O=C/C=C/P

| O1-C2-C3-C4 angle (degrees) | energy (kJ/mol) |
| --- | --- |
| -120 | 23 |
| -60 | 24 |
| 0 | 8 |
| 60 | 24 |
| 120 | 23 |
| 180 | 0 |

### C=NCc1ccco1

| C1-N2-C3-C4 angle (degrees) | energy (kJ/mol) |
| --- | --- |
| -120 | 1 |
| -60 | 9 |
| 0 | 0 |
| 60 | 9 |
| 120 | 1 |
| 180 | 11 |

### O[C@@H](Cl)C(F)(F)F

| O1-C2-C4-F5 angle (degrees) | energy (kJ/mol) |
| --- | --- |
| -120 | 21 |
| -60 | 0 |
| 0 | 21 |
| 60 | 0 |
| 120 | 21 |
| 180 | 0 |

### C[N+](C)([O-])CCC#N

| C1-N2-C5-C6 angle (degrees) | energy (kJ/mol) |
| --- | --- |
| -120 | 15 |
| -60 | 1 |
| 0 | 36 |
| 60 | 1 |
| 120 | 15 |
| 180 | 1 |

### FC(F)(F)c1ccc(-c2ccc[nH]2)cc1

| F1-C2-C5-C6 angle (degrees) | energy (kJ/mol) |
| --- | --- |
| -120 | 0 |
| -60 | 0 |
| 0 | 0 |
| 60 | 0 |
| 120 | 0 |
| 180 | 0 |

### CN(C)c1ccc([Si](C)(C)C)cc1

| C6-C7-Si8-C9 angle (degrees) | energy (kJ/mol) |
| --- | --- |
| -120 | 0 |
| -60 | 0 |
| 0 | 0 |
| 60 | 0 |
| 120 | 0 |
| 180 | 0 |